Vibrations, computed (gas phase, harmonic)

CC(=O)OC/C=C/C(=O)CCN, C8H13NO3:

Frequencies (harmonic, cm-1): 29, 40, 52, 55, 78, 131, 148, 162, 185, 225, 261, 312, 321, 397, 433, 498, 522, 559, 607, 639, 717, 762, 794, 860, 882, 913, 942, 967, 1001, 1025, 1059, 1066, 1072, 1124, 1126, 1166, 1231, 1243, 1265, 1271, 1315, 1321, 1356, 1401, 1408, 1425, 1433, 1452, 1475, 1481, 1489, 1508, 1657, 1702, 1733, 1811, 3012, 3036, 3065, 3065, 3084, 3088, 3113, 3143, 3168, 3184, 3189, 3509, 3594
Zero-point energy: 130.6 kcal/mol
Entropy at 298.15 K (vibrations below 60 cm^-1 counted as 60): 493.7 J/(mol K)
Rotational constants (GHz): 2.282, 0.350, 0.331

CC(=O)OC/C=C\C(=O)CCN, C8H13NO3:

Frequencies (harmonic, cm-1): 34, 41, 47, 77, 82, 99, 129, 173, 197, 286, 292, 322, 350, 396, 423, 460, 495, 612, 629, 645, 701, 760, 826, 858, 862, 889, 920, 983, 1001, 1018, 1030, 1068, 1074, 1076, 1107, 1136, 1221, 1240, 1252, 1276, 1308, 1340, 1377, 1393, 1402, 1414, 1450, 1474, 1480, 1488, 1490, 1500, 1679, 1682, 1743, 1794, 3030, 3047, 3068, 3088, 3094, 3112, 3143, 3151, 3172, 3178, 3184, 3502, 3590
Zero-point energy: 130.7 kcal/mol
Entropy at 298.15 K (vibrations below 60 cm^-1 counted as 60): 489.1 J/(mol K)
Rotational constants (GHz): 1.446, 0.579, 0.471

CC(=O)OC/C=C\C(=O)CF, C7H9FO3:

Frequencies (harmonic, cm-1): 18, 40, 50, 79, 86, 96, 154, 200, 293, 338, 350, 392, 488, 508, 574, 613, 647, 694, 725, 842, 875, 982, 1005, 1025, 1048, 1060, 1074, 1089, 1097, 1212, 1245, 1268, 1273, 1299, 1374, 1390, 1413, 1451, 1458, 1481, 1483, 1488, 1659, 1738, 1801, 3067, 3072, 3090, 3131, 3142, 3145, 3176, 3183, 3224
Zero-point energy: 96.8 kcal/mol
Entropy at 298.15 K (vibrations below 60 cm^-1 counted as 60): 462.7 J/(mol K)
Rotational constants (GHz): 3.374, 0.406, 0.388

CC(=O)OC/C=C/C(=O)CN(C)C, C9H15NO3:

Frequencies (harmonic, cm-1): 24, 30, 45, 52, 61, 95, 110, 157, 176, 224, 227, 244, 258, 273, 345, 384, 397, 419, 475, 562, 602, 608, 643, 679, 800, 880, 899, 958, 970, 996, 1002, 1030, 1045, 1071, 1074, 1075, 1122, 1123, 1153, 1202, 1205, 1271, 1284, 1297, 1310, 1312, 1336, 1382, 1402, 1425, 1446, 1467, 1481, 1484, 1488, 1492, 1497, 1504, 1507, 1518, 1692, 1754, 1805, 2949, 2954, 2971, 3047, 3050, 3067, 3079, 3080, 3083, 3125, 3127, 3142, 3162, 3184, 3220
Zero-point energy: 147.4 kcal/mol
Entropy at 298.15 K (vibrations below 60 cm^-1 counted as 60): 525.2 J/(mol K)
Rotational constants (GHz): 1.247, 0.333, 0.281